# Vibrations of O=C(O)[C@@H]1CCC=C[C@H]1c1ccc([N+](=O)[O-])cc1, C13H13NO4, calculated (gas phase, harmonic)

Vibrational wavenumbers, cm⁻¹: 30, 35, 53, 55, 67, 124, 129, 180, 198, 234, 278, 295, 313, 366, 398, 419, 444, 475, 526, 537, 568, 612, 625, 643, 665, 710, 714, 743, 757, 772, 825, 855, 867, 874, 890, 903, 951, 987, 990, 1000, 1009, 1022, 1036, 1059, 1100, 1108, 1121, 1134, 1161, 1185, 1199, 1221, 1231, 1255, 1285, 1295, 1306, 1340, 1354, 1359, 1374, 1380, 1386, 1425, 1430, 1452, 1484, 1500, 1533, 1583, 1648, 1654, 1702, 1808, 3022, 3038, 3040, 3060, 3073, 3098, 3155, 3177, 3183, 3199, 3234, 3234, 3764
Zero-point energy: 643 kJ/mol
Entropy at 298.15 K (vibrations below 60 cm^-1 counted as 60): 527.8 J/(mol K)
Rotational constants (GHz): 0.821, 0.230, 0.200